Distorted molecules, calculated positions (bohr) and forces (hartree/bohr, ±0.00018). Atoms in the order of the SMILES, hydrogens last

## C=C(CO/C=C\c1ccccc1)C(C)=O

Energy above the relaxed shape: 0.2794 hartree

atom x y z Fx Fy Fz
C1 -2.545 2.604 -1.381 0.0674 0.0944 0.1220
C2 -3.111 1.005 -3.113 -0.0951 0.0651 -0.0307
C3 -1.823 -1.214 -3.690 -0.0833 -0.1080 0.0102
O4 -0.128 -1.783 -1.886 0.0169 -0.0495 0.0559
C5 -1.182 -3.109 0.352 -0.1096 0.0251 -0.1788
C6 -0.077 -2.884 2.363 0.0683 -0.0456 0.2140
C7 2.446 -2.037 3.037 0.0644 0.0169 0.0277
C8 3.443 -2.312 5.711 -0.2214 -0.0640 -0.0609
C9 5.542 -1.703 6.444 0.2258 0.1020 -0.0043
C10 7.510 -0.411 4.578 -0.1284 -0.0638 -0.0098
C11 6.823 -0.243 2.085 -0.1107 -0.0672 0.1239
C12 4.295 -1.027 1.413 -0.0045 -0.0157 0.0176
C13 -5.331 1.980 -4.630 0.0257 -0.0918 -0.1797
C14 -6.573 4.542 -4.788 0.0358 0.0314 0.0366
O15 -5.604 0.440 -6.873 0.0006 0.0750 0.1175
H16 -3.256 4.769 -1.232 0.0069 -0.0625 -0.0046
H17 -0.931 2.248 0.273 -0.0412 0.0064 -0.0519
H18 -1.182 -1.219 -5.487 0.0366 0.0049 -0.0562
H19 -3.449 -3.028 -4.042 0.0390 0.0476 0.0150
H20 -3.284 -3.744 0.209 0.0449 0.0081 -0.0075
H21 -0.999 -4.104 4.240 0.0210 0.0393 -0.0588
H22 2.084 -3.105 7.210 0.0157 0.0110 -0.0276
H23 6.154 -1.608 8.338 0.0022 -0.0091 0.0193
H24 9.117 0.318 5.122 0.0828 0.0312 0.0378
H25 7.844 0.545 0.859 0.0837 0.0600 -0.0998
H26 3.908 -1.047 -0.518 -0.0109 0.0062 -0.0291
H27 -5.019 6.251 -4.768 -0.0361 -0.0461 -0.0030
H28 -7.401 4.610 -2.900 -0.0101 0.0158 0.0006
H29 -8.012 4.963 -6.237 0.0136 -0.0172 0.0048

Bond to hydrogen, length, relaxed length, force on H away from its neighbour:
C1–H16 2.284 2.040 -0.0617
C1–H17 2.338 2.042 -0.0661
C3–H18 1.908 2.057 0.0652
C3–H19 2.461 2.063 -0.0630
C5–H20 2.200 2.050 -0.0447
C6–H21 2.421 2.045 -0.0734
C8–H22 2.173 2.045 -0.0329
C9–H23 1.993 2.041 0.0186
C10–H24 1.847 2.042 0.0955
C11–H25 1.779 2.042 0.1434
C12–H26 1.969 2.038 0.0306
C14–H27 2.310 2.059 -0.0584
C14–H28 2.063 2.059 0.0051
C14–H29 2.085 2.050 -0.0162

## C=C(/C=C\C(=O)O)C1CC1

Energy above the relaxed shape: 0.0111 hartree

atom x y z Fx Fy Fz
C1 4.265 1.630 -1.079 0.0362 -0.0010 -0.0066
C2 1.915 0.878 -0.707 -0.0364 0.0028 -0.0456
C3 0.444 0.258 -3.091 -0.0104 0.0061 0.0490
C4 -2.030 -0.200 -3.438 0.0010 -0.0072 -0.0221
C5 -4.133 0.050 -1.680 -0.0161 0.0057 0.0320
O6 -4.374 1.687 -0.055 -0.0037 -0.0250 -0.0257
O7 -5.928 -1.832 -2.051 0.0195 0.0219 0.0001
C8 0.673 0.805 1.753 -0.0034 0.0142 -0.0032
C9 2.183 -0.069 3.927 0.0044 -0.0051 0.0074
C10 0.163 -1.699 2.846 0.0098 -0.0354 -0.0152
H11 5.461 2.067 0.519 0.0000 0.0035 0.0004
H12 5.220 1.641 -2.938 -0.0118 0.0002 0.0119
H13 1.577 0.089 -4.687 0.0195 -0.0038 -0.0265
H14 -2.619 -0.858 -5.323 0.0037 0.0044 0.0103
H15 -7.282 -1.417 -0.913 -0.0028 0.0000 0.0031
H16 -0.771 2.225 2.096 0.0055 -0.0024 -0.0019
H17 1.813 0.784 5.693 -0.0011 0.0069 0.0154
H18 4.092 -0.675 3.629 0.0052 0.0005 -0.0012
H19 -1.543 -2.016 3.826 -0.0149 0.0001 0.0114
H20 0.798 -3.372 1.760 -0.0043 0.0137 0.0072

Bond to hydrogen, length, relaxed length, force on H away from its neighbour:
C1–H11 2.043 2.041 0.0011
C1–H12 2.090 2.043 -0.0160
C3–H13 1.965 2.048 0.0331
C4–H14 2.082 2.042 -0.0118
O7–H15 1.817 1.825 0.0040
C8–H16 2.054 2.040 -0.0058
C9–H17 1.996 2.039 0.0168
C9–H18 2.025 2.040 0.0049
C10–H19 1.993 2.038 0.0183
C10–H20 2.093 2.041 -0.0160

## Cc1ccc(/C=C/CCC#N)cc1

Energy above the relaxed shape: 0.2307 hartree

atom x y z Fx Fy Fz
C1 -0.515 8.767 -1.234 -0.1018 0.2066 0.0201
C2 -0.262 6.512 -0.425 -0.0080 -0.2939 0.0752
C3 0.182 4.331 -2.178 -0.0086 0.0331 0.0049
C4 0.097 1.901 -1.459 0.0448 -0.0881 -0.0425
C5 -0.143 0.907 1.058 0.0293 -0.0889 -0.1334
C6 0.058 -1.790 1.598 -0.0522 0.0442 0.1122
C7 0.996 -3.662 0.378 0.0253 -0.0202 -0.0206
C8 1.052 -6.253 1.346 0.0881 0.0014 -0.0972
C9 -0.557 -7.881 -0.128 0.0201 -0.1101 -0.0857
C10 0.454 -8.258 -2.953 -0.1187 0.0254 0.3423
N11 1.069 -8.260 -4.851 0.0999 -0.0062 -0.3008
C12 -0.501 2.604 2.625 -0.0701 0.1897 0.1755
C13 -0.873 5.468 2.007 0.0336 -0.0299 -0.0250
H14 -2.725 9.497 -1.460 0.0521 -0.0203 0.0025
H15 0.170 9.935 0.325 -0.0008 0.0171 -0.0066
H16 0.379 9.242 -2.811 0.0382 0.0192 -0.0697
H17 0.386 4.578 -4.201 0.0045 0.0108 0.0015
H18 0.821 0.216 -2.964 -0.0285 0.0534 0.0342
H19 -0.782 -2.089 3.784 0.0233 -0.0004 -0.0596
H20 1.844 -3.299 -1.428 0.0024 -0.0040 -0.0096
H21 0.516 -6.560 3.031 -0.0409 -0.0005 0.1339
H22 3.067 -7.106 1.337 -0.0279 0.0167 -0.0057
H23 -0.414 -10.010 0.448 -0.0060 0.0390 0.0025
H24 -2.508 -7.490 -0.344 -0.0170 0.0128 0.0041
H25 -1.015 2.338 4.829 0.0175 -0.0034 -0.0532
H26 -1.402 6.716 3.549 0.0012 -0.0036 0.0005

Bond to hydrogen, length, relaxed length, force on H away from its neighbour:
C1–H14 2.338 2.060 -0.0558
C1–H15 2.065 2.057 0.0044
C1–H16 1.874 2.058 0.0817
C3–H17 2.048 2.046 0.0003
C4–H18 2.372 2.044 -0.0683
C6–H19 2.361 2.053 -0.0634
C7–H20 2.028 2.050 0.0088
C8–H21 1.795 2.059 0.1380
C8–H22 2.188 2.062 -0.0322
C9–H23 2.210 2.059 -0.0373
C9–H24 2.001 2.058 0.0186
C12–H25 2.279 2.045 -0.0550
C13–H26 2.053 2.044 -0.0021